**Calculated bond strengths of N#COc1ccncc1 (gas phase, 298.15 K, ±0.02 eV)**

bond: radicals formed | bond dissociation enthalpy (eV)
- C-O: [C]#N + [O]c1ccncc1 | 3.970
- C-O: N#C[O] + [c]1ccncc1 | 3.387
- C-H: N#COc1[c]cncc1 + [H] (hydrogen atom) | 5.029
- C-H: N#COc1c[c]ncc1 + [H] (hydrogen atom) | 4.689